**Calculated vibrations (isolated molecules, harmonic)**

CN(C)[C@@]1(Cn2ccnn2)CCC[C@H](CO)C1, C12H22N4O

Frequencies (harmonic, cm-1): 12, 53, 68, 76, 89, 115, 145, 172, 192, 216, 228, 239, 256, 265, 283, 348, 365, 384, 387, 412, 454, 469, 490, 510, 543, 592, 656, 707, 716, 776, 785, 822, 856, 865, 870, 897, 935, 944, 959, 965, 999, 1031, 1036, 1046, 1074, 1078, 1088, 1091, 1106, 1123, 1131, 1139, 1152, 1156, 1183, 1190, 1206, 1233, 1251, 1267, 1273, 1285, 1300, 1307, 1319, 1322, 1334, 1349, 1377, 1382, 1393, 1395, 1401, 1409, 1446, 1455, 1474, 1481, 1486, 1490, 1496, 1503, 1508, 1510, 1517, 1525, 1529, 1530, 1531, 2949, 2958, 2990, 3005, 3030, 3035, 3042, 3052, 3054, 3069, 3074, 3079, 3080, 3088, 3093, 3098, 3136, 3137, 3142, 3274, 3292, 3860
Zero-point energy: 216.7 kcal/mol
Entropy at 298.15 K (vibrations below 60 cm^-1 counted as 60): 546.1 J/(mol K)
Rotational constants (GHz): 0.586, 0.359, 0.304

CN(C)[C@@]1(F)[C@H](NS(=O)(=O)c2ccc3ccccc3c2)[C@]1(Cl)Br, C15H15BrClFN2O2S

Frequencies (harmonic, cm-1): 22, 28, 44, 68, 74, 90, 102, 115, 126, 146, 181, 186, 194, 206, 212, 215, 234, 253, 271, 291, 310, 329, 340, 375, 403, 418, 446, 470, 480, 492, 519, 532, 542, 562, 576, 594, 628, 650, 676, 710, 734, 758, 777, 782, 833, 862, 876, 886, 906, 921, 936, 956, 965, 975, 989, 1002, 1033, 1038, 1079, 1086, 1103, 1128, 1153, 1155, 1162, 1173, 1189, 1199, 1208, 1222, 1255, 1268, 1274, 1289, 1323, 1379, 1390, 1398, 1420, 1436, 1447, 1470, 1473, 1490, 1494, 1504, 1510, 1512, 1541, 1546, 1620, 1635, 1674, 3007, 3010, 3096, 3098, 3136, 3139, 3178, 3182, 3183, 3191, 3193, 3196, 3207, 3213, 3563
Zero-point energy: 177.5 kcal/mol
Entropy at 298.15 K (vibrations below 60 cm^-1 counted as 60): 645.6 J/(mol K)
Rotational constants (GHz): 0.294, 0.161, 0.133

CN(C)[C@@]1(F)CCCCN[C@@H]1NCc1cccc(OC(F)(F)F)c1, C16H23F4N3O

Frequencies (harmonic, cm-1): 15, 19, 29, 47, 65, 75, 96, 99, 119, 137, 158, 180, 202, 206, 227, 242, 256, 267, 291, 299, 339, 347, 351, 376, 385, 409, 422, 454, 462, 476, 486, 509, 519, 536, 544, 560, 616, 629, 640, 643, 693, 707, 715, 743, 760, 805, 814, 848, 861, 885, 889, 900, 905, 925, 945, 955, 973, 983, 992, 1003, 1021, 1026, 1070, 1078, 1086, 1104, 1112, 1119, 1147, 1159, 1174, 1182, 1186, 1198, 1200, 1218, 1242, 1257, 1258, 1277, 1281, 1289, 1306, 1311, 1320, 1332, 1337, 1341, 1362, 1384, 1392, 1399, 1411, 1416, 1442, 1444, 1475, 1478, 1481, 1482, 1487, 1493, 1495, 1506, 1510, 1519, 1521, 1525, 1532, 1533, 1641, 1658, 2984, 2990, 2996, 3002, 3006, 3028, 3041, 3058, 3069, 3069, 3081, 3099, 3102, 3104, 3129, 3143, 3151, 3179, 3198, 3209, 3216, 3535, 3582
Zero-point energy: 244.8 kcal/mol
Entropy at 298.15 K (vibrations below 60 cm^-1 counted as 60): 654.7 J/(mol K)
Rotational constants (GHz): 0.436, 0.137, 0.124

CN(C)[C@@]1(F)CCCCN[C@H]1NCc1cccc(OC(F)(F)F)c1, C16H23F4N3O

Frequencies (harmonic, cm-1): 6, 17, 20, 45, 55, 68, 80, 94, 104, 139, 167, 181, 205, 211, 221, 246, 248, 260, 283, 295, 315, 330, 347, 358, 384, 407, 435, 440, 464, 491, 498, 509, 520, 540, 576, 595, 622, 631, 643, 647, 679, 696, 716, 731, 766, 794, 808, 813, 832, 884, 898, 907, 911, 931, 942, 971, 980, 987, 998, 1012, 1020, 1035, 1074, 1091, 1103, 1113, 1119, 1120, 1128, 1169, 1174, 1182, 1186, 1190, 1205, 1208, 1221, 1249, 1256, 1260, 1280, 1292, 1304, 1306, 1307, 1322, 1325, 1338, 1350, 1376, 1380, 1391, 1394, 1410, 1435, 1441, 1470, 1479, 1483, 1489, 1497, 1501, 1506, 1508, 1516, 1519, 1520, 1527, 1533, 1536, 1639, 1659, 2983, 3007, 3014, 3030, 3033, 3045, 3049, 3059, 3065, 3072, 3075, 3092, 3094, 3099, 3118, 3145, 3151, 3189, 3199, 3203, 3219, 3542, 3548
Zero-point energy: 244.6 kcal/mol
Entropy at 298.15 K (vibrations below 60 cm^-1 counted as 60): 662.8 J/(mol K)
Rotational constants (GHz): 0.504, 0.090, 0.082